# Computed geometry (gas phase, Å, at the energy minimum)

## CC(=O)CNS(=O)(=O)c1cccc(NC(C)=O)c1, C11H14N2O4S

Rotational constants (GHz): 0.532, 0.304, 0.258

32
C11H14N2O4S
C -0.882 -2.846 0.249
C 0.285 -2.249 0.974
O 0.216 -1.792 2.094
C 1.611 -2.263 0.229
N 2.652 -1.540 0.934
S 3.040 -0.036 0.420
O 3.256 -0.128 -0.986
O 4.041 0.436 1.317
C 1.591 0.944 0.668
C 1.430 1.630 1.866
C 0.256 2.345 2.068
C -0.741 2.343 1.102
C -0.567 1.644 -0.091
N -1.598 1.688 -1.050
C -1.938 0.680 -1.914
C -3.165 0.950 -2.747
O -1.316 -0.362 -2.000
C 0.618 0.951 -0.325
H -1.711 -2.990 0.935
H -0.602 -3.794 -0.209
H -1.173 -2.167 -0.555
H 1.910 -3.308 0.106
H 1.488 -1.860 -0.777
H 2.502 -1.541 1.938
H 2.214 1.610 2.607
H 0.111 2.896 2.986
H -1.664 2.881 1.275
H -2.235 2.462 -0.985
H -3.980 0.336 -2.368
H -2.962 0.643 -3.768
H -3.471 1.994 -2.734
H 0.785 0.443 -1.260

## COC(=O)[C@@]1(/C=N/O)CCC[C@@H](Cl)SCC1, C10H16ClNO3S

Rotational constants (GHz): 0.600, 0.310, 0.245

32
C10H16ClNO3S
C -1.138 1.952 -3.370
O -1.136 0.898 -2.400
C -0.654 1.248 -1.196
O -0.261 2.356 -0.940
C -0.612 0.055 -0.239
C -1.818 -0.811 -0.489
N -2.804 -0.793 0.313
O -3.809 -1.669 -0.124
C 0.643 -0.760 -0.648
C 1.990 -0.101 -0.302
C 2.800 -0.849 0.750
C 2.300 -0.861 2.190
Cl 2.415 0.772 2.924
S 0.695 -1.650 2.483
C -0.539 -0.330 2.366
C -0.557 0.625 1.181
H -0.121 2.278 -3.572
H -1.589 1.527 -4.259
H -1.718 2.796 -3.008
H -1.838 -1.444 -1.373
H -4.480 -1.571 0.555
H 0.577 -0.925 -1.725
H 0.576 -1.738 -0.177
H 2.604 -0.064 -1.201
H 1.854 0.939 0.001
H 2.884 -1.898 0.453
H 3.813 -0.442 0.776
H 2.985 -1.472 2.775
H -0.452 0.269 3.271
H -1.473 -0.886 2.423
H 0.297 1.293 1.242
H -1.437 1.256 1.319

## COC(=O)[C@@]1(/C=N/O)CCC[C@H](Cl)SCC1, C10H16ClNO3S

Rotational constants (GHz): 0.724, 0.262, 0.234

32
C10H16ClNO3S
C 3.869 -1.790 -0.229
O 2.604 -1.251 0.176
C 1.700 -1.148 -0.812
O 1.920 -1.490 -1.944
C 0.407 -0.479 -0.329
C 0.202 -0.844 1.117
N -0.734 -1.638 1.452
O -0.731 -1.838 2.840
C 0.700 1.048 -0.486
C 0.058 2.011 0.521
C -1.426 1.883 0.859
C -2.396 2.248 -0.250
Cl -4.065 2.183 0.457
S -2.282 1.294 -1.758
C -2.108 -0.398 -1.125
C -0.710 -0.992 -1.249
H 4.469 -1.828 0.672
H 4.330 -1.146 -0.974
H 3.737 -2.783 -0.649
H 0.869 -0.435 1.870
H -1.472 -2.435 2.966
H 1.778 1.199 -0.390
H 0.435 1.321 -1.504
H 0.256 3.025 0.165
H 0.594 1.924 1.469
H -1.640 2.554 1.692
H -1.658 0.881 1.217
H -2.264 3.282 -0.562
H -2.780 -0.997 -1.739
H -2.499 -0.437 -0.111
H -0.801 -2.068 -1.090
H -0.360 -0.857 -2.272